Calculated positions (nm), a relaxed molecule. Atoms in the order of the SMILES, hydrogens last

| atom | x (nm) | y (nm) | z (nm) |
| --- | --- | --- | --- |
| F1 | 0.3210 | 0.0171 | -0.5291 |
| C2 | 0.1924 | -0.0006 | -0.4950 |
| F3 | 0.1776 | -0.1291 | -0.4618 |
| F4 | 0.1204 | 0.0204 | -0.6061 |
| C5 | 0.1521 | 0.0925 | -0.3861 |
| C6 | 0.1094 | 0.0504 | -0.2665 |
| C7 | 0.0709 | 0.1400 | -0.1599 |
| C8 | 0.0292 | 0.0964 | -0.0393 |
| C9 | -0.0052 | 0.1858 | 0.0690 |
| C10 | -0.0526 | 0.1504 | 0.1901 |
| C11 | -0.0887 | 0.0154 | 0.2355 |
| C12 | -0.1563 | -0.0759 | 0.1541 |
| C13 | -0.1891 | -0.2027 | 0.2005 |
| C14 | -0.1545 | -0.2386 | 0.3300 |
| Cl15 | -0.1949 | -0.3964 | 0.3884 |
| C16 | -0.0895 | -0.1492 | 0.4141 |
| C17 | -0.0581 | -0.0226 | 0.3665 |
| H18 | 0.1606 | 0.1973 | -0.4108 |
| H19 | 0.1031 | -0.0560 | -0.2470 |
| H20 | 0.0767 | 0.2467 | -0.1793 |
| H21 | 0.0246 | -0.0103 | -0.0214 |
| H22 | 0.0143 | 0.2910 | 0.0516 |
| H23 | -0.0634 | 0.2288 | 0.2642 |
| H24 | -0.1865 | -0.0468 | 0.0544 |
| H25 | -0.2420 | -0.2728 | 0.1375 |
| H26 | -0.0645 | -0.1785 | 0.5148 |
| H27 | -0.0077 | 0.0474 | 0.4317 |

Bonds of each atom but hydrogen, with their lengths:
F1: C2 0.1342
C2: F1 0.1342, F3 0.1335, F4 0.1340, C5 0.1488
F3: C2 0.1335
F4: C2 0.1340
C5: C2 0.1488, C6 0.1338, H18 0.1080
C6: C5 0.1338, C7 0.1445, H19 0.1084
C7: C6 0.1445, C8 0.1348, H20 0.1086
C8: C7 0.1348, C9 0.1446, H21 0.1083
C9: C8 0.1446, C10 0.1348, H22 0.1084
C10: C9 0.1348, C11 0.1469, H23 0.1084
C11: C10 0.1469, C12 0.1398, C17 0.1398
C12: C11 0.1398, C13 0.1389, H24 0.1082
C13: C12 0.1389, C14 0.1388, H25 0.1081
C14: C13 0.1388, Cl15 0.1730, C16 0.1389
Cl15: C14 0.1730
C16: C14 0.1389, C17 0.1388, H26 0.1078
C17: C11 0.1398, C16 0.1388, H27 0.1081

Double bonds: C5=C6, C7=C8, C9=C10
Aromatic bonds: C11:C12, C11:C17, C12:C13, C13:C14, C14:C16, C16:C17

SMILES: FC(F)(F)/C=C/C=C/C=C\c1ccc(Cl)cc1